Effects of one substituent (calculated, gas phase, 298.15 K, ±2 kJ/mol):

Bond dissociation enthalpy

| substituent | molecule | product | bond dissociation enthalpy (kJ/mol) |
| --- | --- | --- | --- |
| formyl | O=Cc1cccc2cc(C3CC3)[nH]c12 | O=Cc1cc[c]c2cc(C3CC3)[nH]c12 + [H] | 471.9 |
| methoxycarbonyl | COC(=O)c1cccc2cc(C3CC3)[nH]c12 | COC(=O)c1cc[c]c2cc(C3CC3)[nH]c12 + [H] | 472.2 |
| carboxy | O=C(O)c1cccc2cc(C3CC3)[nH]c12 | O=C(O)c1cc[c]c2cc(C3CC3)[nH]c12 + [H] | 472.2 |
| carbamoyl | NC(=O)c1cccc2cc(C3CC3)[nH]c12 | NC(=O)c1cc[c]c2cc(C3CC3)[nH]c12 + [H] | 472.5 |
| cyano | N#Cc1cccc2cc(C3CC3)[nH]c12 | N#Cc1cc[c]c2cc(C3CC3)[nH]c12 + [H] | 472.7 |
| methylsulfonyl | CS(=O)(=O)c1cccc2cc(C3CC3)[nH]c12 | CS(=O)(=O)c1cc[c]c2cc(C3CC3)[nH]c12 + [H] | 473.0 |
| methylthio | CSc1cccc2cc(C3CC3)[nH]c12 | CSc1cc[c]c2cc(C3CC3)[nH]c12 + [H] | 473.1 |
| ethyl | CCc1cccc2cc(C3CC3)[nH]c12 | CCc1cc[c]c2cc(C3CC3)[nH]c12 + [H] | 473.3 |
| isopropyl | CC(C)c1cccc2cc(C3CC3)[nH]c12 | CC(C)c1cc[c]c2cc(C3CC3)[nH]c12 + [H] | 473.4 |
| methyl | Cc1cccc2cc(C3CC3)[nH]c12 | Cc1cc[c]c2cc(C3CC3)[nH]c12 + [H] | 473.5 |
| vinyl | C=Cc1cccc2cc(C3CC3)[nH]c12 | C=Cc1cc[c]c2cc(C3CC3)[nH]c12 + [H] | 473.5 |
| trifluoromethyl | FC(F)(F)c1cccc2cc(C3CC3)[nH]c12 | FC(F)(F)c1cc[c]c2cc(C3CC3)[nH]c12 + [H] | 473.7 |
| tert-butyl | CC(C)(C)c1cccc2cc(C3CC3)[nH]c12 | CC(C)(C)c1cc[c]c2cc(C3CC3)[nH]c12 + [H] | 473.7 |
| bromo | Brc1cccc2cc(C3CC3)[nH]c12 | Brc1cc[c]c2cc(C3CC3)[nH]c12 + [H] | 474.1 |
| dimethylamino | CN(C)c1cccc2cc(C3CC3)[nH]c12 | CN(C)c1cc[c]c2cc(C3CC3)[nH]c12 + [H] | 474.8 |
| amino | Nc1cccc2cc(C3CC3)[nH]c12 | Nc1cc[c]c2cc(C3CC3)[nH]c12 + [H] | 475.0 |
| acetamido | CC(=O)Nc1cccc2cc(C3CC3)[nH]c12 | CC(=O)Nc1cc[c]c2cc(C3CC3)[nH]c12 + [H] | 475.3 |
| chloro | Clc1cccc2cc(C3CC3)[nH]c12 | Clc1cc[c]c2cc(C3CC3)[nH]c12 + [H] | 475.3 |
| acetoxy | CC(=O)Oc1cccc2cc(C3CC3)[nH]c12 | CC(=O)Oc1cc[c]c2cc(C3CC3)[nH]c12 + [H] | 475.4 |
| fluoro | Fc1cccc2cc(C3CC3)[nH]c12 | Fc1cc[c]c2cc(C3CC3)[nH]c12 + [H] | 476.6 |

Deprotonation enthalpy

| substituent | molecule | product | deprotonation enthalpy (kJ/mol) |
| --- | --- | --- | --- |
| trifluoromethyl | NC(=O)c1ccc(C(F)(F)F)[nH]1 | NC(=O)c1ccc(C(F)(F)F)[n-]1 | 1385.5 |
| phenoxy | NC(=O)c1ccc(Oc2ccccc2)[nH]1 | NC(=O)c1ccc(Oc2ccccc2)[n-]1 | 1400.1 |
| carboxy | NC(=O)c1ccc(C(=O)O)[nH]1 | NC(=O)c1ccc(C(=O)O)[n-]1 | 1400.4 |
| vinyl | C=Cc1ccc(C(N)=O)[nH]1 | C=Cc1ccc(C(N)=O)[n-]1 | 1425.9 |
| benzyl | NC(=O)c1ccc(Cc2ccccc2)[nH]1 | NC(=O)c1ccc(Cc2ccccc2)[n-]1 | 1429.9 |
| dimethylamino | CN(C)c1ccc(C(N)=O)[nH]1 | CN(C)c1ccc(C(N)=O)[n-]1 | 1435.2 |
| H | NC(=O)c1ccc[nH]1 | NC(=O)c1ccc[n-]1 | 1444.2 |

| substituent | molecule | product | deprotonation enthalpy (kJ/mol) |
| --- | --- | --- | --- |
| hydroxymethyl | NC(CCO)C[N+](=O)[O-] | [NH-]C(CCO)C[N+](=O)[O-] | 1520.4 |
| methylsulfonyl | CS(=O)(=O)CC(N)C[N+](=O)[O-] | CS(=O)(=O)CC([NH-])C[N+](=O)[O-] | 1524.3 |
| nitro | NC(C[N+](=O)[O-])C[N+](=O)[O-] | [NH-]C(C[N+](=O)[O-])C[N+](=O)[O-] | 1524.9 |
| hydroxy | NC(CO)C[N+](=O)[O-] | [NH-]C(CO)C[N+](=O)[O-] | 1538.2 |
| trifluoromethyl | NC(C[N+](=O)[O-])CC(F)(F)F | [NH-]C(C[N+](=O)[O-])CC(F)(F)F | 1545.5 |
| chloro | NC(CCl)C[N+](=O)[O-] | [NH-]C(CCl)C[N+](=O)[O-] | 1548.6 |
| acetoxy | CC(=O)OCC(N)C[N+](=O)[O-] | CC(=O)OCC([NH-])C[N+](=O)[O-] | 1553.3 |
| aminomethyl | NCCC(N)C[N+](=O)[O-] | [NH-]C(CCN)C[N+](=O)[O-] | 1553.6 |
| formyl | NC(CC=O)C[N+](=O)[O-] | [NH-]C(CC=O)C[N+](=O)[O-] | 1557.4 |
| fluoro | NC(CF)C[N+](=O)[O-] | [NH-]C(CF)C[N+](=O)[O-] | 1561.9 |
| methylthio | CSCC(N)C[N+](=O)[O-] | CSCC([NH-])C[N+](=O)[O-] | 1563.2 |
| amino | NCC(N)C[N+](=O)[O-] | [NH-]C(CN)C[N+](=O)[O-] | 1564.9 |
| vinyl | C=CCC(N)C[N+](=O)[O-] | C=CCC([NH-])C[N+](=O)[O-] | 1566.5 |
| ethynyl | C#CCC(N)C[N+](=O)[O-] | C#CCC([NH-])C[N+](=O)[O-] | 1567.0 |
| benzyl | NC(CCc1ccccc1)C[N+](=O)[O-] | [NH-]C(CCc1ccccc1)C[N+](=O)[O-] | 1569.0 |
| methyl | CCC(N)C[N+](=O)[O-] | CCC([NH-])C[N+](=O)[O-] | 1575.1 |
| isopropyl | CC(C)CC(N)C[N+](=O)[O-] | CC(C)CC([NH-])C[N+](=O)[O-] | 1576.2 |
| ethyl | CCCC(N)C[N+](=O)[O-] | CCCC([NH-])C[N+](=O)[O-] | 1576.9 |
| H | CC(N)C[N+](=O)[O-] | CC([NH-])C[N+](=O)[O-] | 1578.2 |
| methoxy | COCC(N)C[N+](=O)[O-] | COCC([NH-])C[N+](=O)[O-] | 1582.2 |